## Computed conformers (gas phase, atoms numbered as in the SMILES, hydrogens last, ±0.1 kcal/mol)

### C1CCC[C@@]23NCCC[C@H]2SCNCC[C@H]3CC1

conformer: shape | ΔE (kcal/mol)
1: C4 on C5 axial; C16 on C5 equatorial; S11 on C10 equatorial | 0.00
2: C4 on C5 axial; C16 on C5 equatorial; S11 on C10 equatorial | 1.36
3: C4 on C5 axial; C16 on C5 equatorial; S11 on C10 equatorial | 2.66
4: differs in other angles | 5.85

### CN[C@@H]1CC[C@@H](C(=O)N[C@@H]2[C@@H](C)[C@H]3CCC[C@@H]32)[C@@]2(NO)O[C@@H]12

1: C1-N2-C3-C4 67°; C5-C6-C7-O8 -116°; C6-C7-N9-C10 175°; C7-N9-C10-C11 -75°; C6-C18-N19-O20 65°; hydrogen bond N9-H···O21 2.22 Å | 0.00
2: C1-N2-C3-C4 -68°; C5-C6-C7-O8 -10°; C6-C7-N9-C10 -174°; C7-N9-C10-C11 -115°; C6-C18-N19-O20 -75° | 0.90

### CN[C@@H]1CC[C@@H](C(=O)N[C@@H]2[C@H](C)[C@@H]3CCC[C@H]32)[C@@]2(NO)O[C@@H]12

1: C1-N2-C3-C4 -159°; C5-C6-C7-O8 177°; C6-C7-N9-C10 174°; C7-N9-C10-C11 -72°; C6-C18-N19-O20 176°; hydrogen bond N19-H···O8 2.04 Å | 0.00
2: C1-N2-C3-C4 69°; C5-C6-C7-O8 -101°; C6-C7-N9-C10 179°; C7-N9-C10-C11 -107°; C6-C18-N19-O20 176°; hydrogen bond N9-H···O21 2.07 Å | 0.52
3: C1-N2-C3-C4 -161°; C5-C6-C7-O8 -95°; C6-C7-N9-C10 175°; C7-N9-C10-C11 -79°; C6-C18-N19-O20 -76°; hydrogen bond N9-H···O21 1.99 Å | 1.27
4: C1-N2-C3-C4 -66°; C5-C6-C7-O8 -21°; C6-C7-N9-C10 -174°; C7-N9-C10-C11 -174°; C6-C18-N19-O20 -75° | 2.15
5: C1-N2-C3-C4 70°; C5-C6-C7-O8 118°; C6-C7-N9-C10 -179°; C7-N9-C10-C11 -148°; C6-C18-N19-O20 -53°; hydrogen bond N19-H···O8 2.16 Å | 4.41

### C=CCCC(=O)C(=O)CC(F)F

1: C1-C2-C3-C4 114°; C2-C3-C4-C5 -50°; C3-C4-C5-O6 124°; C4-C5-C7-O8 -23°; C5-C7-C9-C10 -167° | 0.00
2: C1-C2-C3-C4 119°; C2-C3-C4-C5 179°; C3-C4-C5-O6 0°; C4-C5-C7-O8 3°; C5-C7-C9-C10 166° | 0.41
3: C1-C2-C3-C4 -115°; C2-C3-C4-C5 -69°; C3-C4-C5-O6 -7°; C4-C5-C7-O8 3°; C5-C7-C9-C10 167° | 0.45
4: C1-C2-C3-C4 -112°; C2-C3-C4-C5 74°; C3-C4-C5-O6 18°; C4-C5-C7-O8 5°; C5-C7-C9-C10 165° | 0.56
5: C1-C2-C3-C4 119°; C2-C3-C4-C5 178°; C3-C4-C5-O6 0°; C4-C5-C7-O8 10°; C5-C7-C9-C10 57° | 0.66